Computed acidities (gas phase, 298.15 K, from a machine-learned potential, ±0.02 eV):

**C=CCC(=O)NCF**

ion formed        atom  deprotonation enthalpy (eV)
C=CCC(=O)[N-]CF   N     15.215
C=C[CH-]C(=O)NCF  C     15.399

**C=CCOCNC(C)=O**

ion formed          atom  deprotonation enthalpy (eV)
C=CCOC[N-]C(C)=O    N     15.419
C=CCOCNC([CH2-])=O  C     16.039

**COCC(C)C[N+](=O)[O-]**

ion formed                atom  deprotonation enthalpy (eV)
COCC(C)[CH-][N+](=O)[O-]  C     15.325